Distorted molecules, calculated positions (Å) and forces (eV/Å, ±0.009). Atoms in the order of the SMILES, hydrogens last

**CC(=O)C[C@H](CC=O)C[Si](C)(C)C**

Energy above the relaxed shape: 4.088 eV

atom x y z Fx Fy Fz
C1 -1.784 1.407 2.532 -4.399 -0.463 -1.566
C2 -1.788 0.691 1.190 -0.237 -4.160 -0.789
O3 -2.325 -0.449 1.021 0.895 3.287 1.091
C4 -0.982 1.262 0.034 3.253 -4.126 4.735
C5 -0.702 0.455 -1.150 1.931 -1.259 -1.404
C6 -1.961 0.233 -1.935 0.596 0.564 0.752
C7 -2.460 1.478 -2.547 -6.679 -10.331 -1.168
O8 -2.028 2.472 -2.358 5.156 11.491 1.485
C9 -0.075 -0.933 -0.871 0.529 -0.791 3.551
Si10 1.763 -0.929 0.066 -2.297 -1.607 0.018
C11 2.494 -2.747 -0.241 -2.973 -0.114 0.478
C12 2.802 0.430 -0.619 3.838 -5.609 1.639
C13 1.549 -0.640 1.929 -5.658 0.112 -0.468
H14 -2.550 0.945 3.193 0.021 0.138 -0.801
H15 -0.997 1.380 3.167 3.260 0.169 1.009
H16 -2.147 2.406 2.298 0.378 0.356 0.416
H17 0.018 1.452 0.570 -0.858 -0.412 -0.491
H18 -1.226 2.184 -0.066 -2.079 5.981 -1.543
H19 0.148 1.019 -1.669 -1.550 -0.512 -0.041
H20 -1.886 -0.485 -2.665 0.798 -1.615 -2.213
H21 -2.626 -0.314 -1.286 -0.895 0.563 0.512
H22 -3.452 1.361 -3.075 0.352 -0.082 -0.367
H23 0.140 -1.473 -1.763 -0.116 -0.279 -0.995
H24 -0.804 -1.609 -0.209 1.571 1.410 -1.462
H25 2.538 -2.863 -1.336 -0.015 -0.243 0.375
H26 1.715 -3.567 0.212 1.816 2.025 -1.171
H27 3.454 -2.949 0.177 0.653 -0.009 0.332
H28 3.840 0.232 -0.112 -1.813 1.254 -0.693
H29 2.341 1.287 -0.564 -1.777 4.912 0.826
H30 2.962 0.197 -1.615 0.389 -0.331 -2.178
H31 2.383 -0.976 2.433 1.769 -0.126 1.552
H32 0.573 -1.285 2.348 2.590 1.115 -1.205
H33 1.106 0.399 2.167 1.554 -1.307 -0.215

**CC(C)(C)BCB(O)O**

Energy above the relaxed shape: 3.374 eV

atom x y z Fx Fy Fz
C1 1.448 0.777 0.874 0.240 -4.379 0.302
C2 0.724 -0.646 0.323 -2.912 2.813 0.491
C3 -0.280 -1.081 1.413 -1.166 2.429 1.458
C4 1.691 -1.680 0.215 6.574 -1.216 -0.031
B5 -0.065 -0.287 -1.117 5.622 0.135 1.312
C6 -1.520 -0.051 -1.115 -0.856 -0.778 -5.137
B7 -1.823 1.442 -0.889 2.406 -0.744 -5.653
O8 -2.132 1.774 0.284 -1.323 -0.597 4.452
O9 -1.502 2.445 -1.836 0.537 -2.422 -3.200
H10 2.194 0.980 0.151 0.343 0.958 -1.068
H11 0.608 1.435 0.946 0.260 0.953 0.665
H12 2.131 0.473 1.784 -2.071 0.822 -1.095
H13 0.267 -1.217 2.330 0.484 0.176 0.597
H14 -0.775 -2.011 1.346 -0.460 -1.218 -1.047
H15 -1.141 -0.342 1.715 1.684 -0.937 -0.937
H16 1.403 -2.659 -0.182 -0.198 0.160 0.441
H17 2.587 -1.347 -0.447 -1.557 -0.417 0.216
H18 2.419 -1.779 1.168 -2.161 -0.307 -1.313
H19 0.926 -0.061 -2.081 -2.429 -0.336 1.443
H20 -2.104 -0.741 -0.616 -0.927 -1.053 1.890
H21 -1.692 -0.412 -2.224 -0.248 1.199 1.388
H22 -2.337 2.663 0.287 -0.609 3.086 0.637
H23 -1.217 2.020 -2.807 -1.231 1.674 4.190

**CC#C/C=C/C=N/OC(C)=O**

Energy above the relaxed shape: 6.563 eV

atom x y z Fx Fy Fz
C1 -0.450 5.278 0.460 -1.100 -5.276 3.160
C2 -0.108 4.009 0.096 5.525 -13.039 -5.109
C3 0.459 2.837 -0.406 -4.443 9.991 3.932
C4 0.813 1.523 -0.743 -8.291 4.299 8.032
C5 0.181 0.533 -0.184 4.474 -4.310 -3.488
C6 0.748 -0.750 -0.597 -2.061 -4.647 0.931
N7 0.077 -1.863 -0.094 2.252 2.766 -1.490
O8 0.652 -3.031 -0.662 0.210 -0.658 1.084
C9 0.255 -4.295 -0.071 2.156 -1.103 -8.338
C10 -0.850 -4.158 0.835 0.013 4.235 1.130
O11 0.715 -5.260 -0.814 -2.060 3.817 4.750
H12 -0.466 5.821 -0.259 -0.544 6.690 -8.782
H13 0.215 5.616 1.048 4.672 2.623 4.696
H14 -1.328 5.233 0.898 -4.303 0.287 2.281
H15 1.435 1.485 -1.378 8.471 -1.472 -8.353
H16 -0.501 0.284 0.470 -3.830 0.588 3.515
H17 1.590 -0.976 -1.298 -0.737 0.652 0.620
H18 -1.800 -3.535 0.460 2.585 -1.424 0.716
H19 -0.306 -3.635 1.696 -1.476 -0.312 -0.681
H20 -1.042 -5.089 1.124 -1.515 -3.707 1.393

**CC[C@H](C)C=O**

Energy above the relaxed shape: 0.277 eV

atom x y z Fx Fy Fz
C1 -0.224 -1.395 1.484 -4.582 0.148 -0.935
C2 0.298 -0.116 0.935 0.981 0.493 -0.079
C3 0.139 0.054 -0.569 -0.037 -0.101 0.044
C4 1.000 1.194 -1.121 -0.001 -0.022 0.028
C5 -1.286 0.325 -0.979 -0.073 0.000 0.057
O6 -2.191 0.579 -0.221 0.063 0.000 -0.048
H7 -0.178 -1.490 2.539 0.498 -0.058 0.923
H8 -1.403 -1.410 1.277 2.284 -0.033 0.426
H9 0.112 -2.272 0.989 0.750 -0.687 -0.319
H10 -0.147 0.749 1.430 -0.051 -0.096 0.053
H11 1.364 -0.104 1.170 0.177 0.344 -0.134
H12 0.435 -0.870 -1.080 -0.002 -0.002 -0.007
H13 2.055 0.980 -0.962 -0.001 0.004 0.004
H14 0.759 2.128 -0.612 0.004 0.010 0.003
H15 0.840 1.337 -2.189 -0.008 0.002 -0.006
H16 -1.464 0.314 -2.072 -0.002 -0.002 -0.007